**Bond lengths and angles of C1CCCC(CCC[C@H]2CCNC2)CCC1 (computed, gas phase, atoms numbered as in the SMILES, hydrogens last)**

| bond | length (Å) |
| --- | --- |
| C1-C2 | 1.533 |
| C2-C3 | 1.536 |
| C3-C4 | 1.531 |
| C4-C5 | 1.532 |
| C5-C6 | 1.531 |
| C6-C7 | 1.523 |
| C7-C8 | 1.522 |
| C8-C9 | 1.523 |
| C9-C10 | 1.543 |
| C10-C11 | 1.531 |
| C11-N12 | 1.464 |
| N12-C13 | 1.467 |
| C5-C14 | 1.541 |
| C14-C15 | 1.530 |
| C15-C16 | 1.524 |
| C16-C1 | 1.525 |
| C13-C9 | 1.552 |

| angle | value (degrees) |
| --- | --- |
| C2-C1-C16 | 116.9 |
| C1-C2-C3 | 115.1 |
| C2-C3-C4 | 116.2 |
| C3-C4-C5 | 118.9 |
| C4-C5-C6 | 109.3 |
| C4-C5-C14 | 112.9 |
| C6-C5-C14 | 110.3 |
| C5-C6-C7 | 113.6 |
| C6-C7-C8 | 112.9 |
| C7-C8-C9 | 113.5 |
| C8-C9-C10 | 113.0 |
| C8-C9-C13 | 112.8 |
| C10-C9-C13 | 103.6 |
| C9-C10-C11 | 103.9 |